## Calculated bond dissociation enthalpy by substituent (gas phase, 298.15 K, ±3 kJ/mol)

substituent	molecule	product	bond dissociation enthalpy (kJ/mol)
tert-butyl	CC(C)(C)c1ccc([Si](C)(C)C)cc1	CC(C)(C)c1[c]cc([Si](C)(C)C)cc1 + [H]	463.7
isopropenyl	C=C(C)c1ccc([Si](C)(C)C)cc1	C=C(C)c1[c]cc([Si](C)(C)C)cc1 + [H]	465.4
phenyl	C[Si](C)(C)c1ccc(-c2ccccc2)cc1	C[Si](C)(C)c1c[c]c(-c2ccccc2)cc1 + [H]	468.9
H	trimethylsilylbenzene, C[Si](C)(C)c1ccccc1	C[Si](C)(C)c1c[c]ccc1 + [H]	469.0
hydroxy	C[Si](C)(C)c1ccc(O)cc1	C[Si](C)(C)c1c[c]c(O)cc1 + [H]	471.7
propynyl	CC#Cc1ccc([Si](C)(C)C)cc1	CC#Cc1[c]cc([Si](C)(C)C)cc1 + [H]	473.9
trifluoromethoxy	C[Si](C)(C)c1ccc(OC(F)(F)F)cc1	C[Si](C)(C)c1c[c]c(OC(F)(F)F)cc1 + [H]	474.6
trifluoromethyl	C[Si](C)(C)c1ccc(C(F)(F)F)cc1	C[Si](C)(C)c1c[c]c(C(F)(F)F)cc1 + [H]	475.4